Computed tautomeric equilibria (isolated molecules, 298.15 K, machine-learned potential, ±0.6 kcal/mol):

| tautomer A | tautomer B | ΔH (A to B) (kcal/mol) | ΔG (A to B) (kcal/mol) | B at equilibrium (%) |
| --- | --- | --- | --- | --- |
| CC(=O)c1cccc(OC=C(O)O)c1 | CC(=O)c1cccc(OCC(=O)O)c1 | -23.5 | -22.7 | >99 |
| C=C(O)c1cccc(OC=C(O)O)c1 | CC(=O)c1cccc(OCC(=O)O)c1 | -35.9 | -35.5 | >99 |
| C=C(O)c1cccc(OCC(=O)O)c1 | CC(=O)c1cccc(OCC(=O)O)c1 | -13.0 | -13.2 | >99 |
| C=C(O)c1cccc(OCC(F)(F)F)c1 | CC(=O)c1cccc(OCC(F)(F)F)c1 | -13.0 | -13.3 | >99 |
| C=C(O)c1cccc(OCC2CC2)c1 | CC(=O)c1cccc(OCC2CC2)c1 | -12.9 | -13.3 | >99 |
| CC(=O)c1cccc(OC=CO)c1 | CC(=O)c1cccc(OCC=O)c1 | -5.1 | -5.9 | >99 |
| C=C(O)c1cccc(OC=CO)c1 | CC(=O)c1cccc(OCC=O)c1 | -17.4 | -18.5 | >99 |
| C=C(O)c1cccc(OCC=O)c1 | CC(=O)c1cccc(OCC=O)c1 | -12.6 | -13.6 | >99 |